Computed reaction enthalpies from bond strengths (isolated molecules, 298.15 K, bond dissociation enthalpies in kJ/mol, ±2 kJ/mol)

FCC[SiH2]C1CO1 + hydrogen ([H][H]) -> CC[SiH2]C1CO1 + hydrogen fluoride (F); broken C-F in FCC[SiH2]C1CO1 465.9, H-H in hydrogen ([H][H]) 435.4; formed C-H in CC[SiH2]C1CO1 412.7, F-H in hydrogen fluoride (F) 570.3; ΔH 901.3 - 983.0 = -81.7 kJ/mol

FC[SiH2]C1CCC1 + chloromethane (CCl) -> fluoromethane (CF) + ClC[SiH2]C1CCC1; broken F-C in FC[SiH2]C1CCC1 436.7, C-Cl in chloromethane (CCl) 349.7; formed F-C in fluoromethane (CF) 461.5, C-Cl in ClC[SiH2]C1CCC1 339.0; ΔH 786.4 - 800.5 = -14.1 kJ/mol

FC[SiH2]CCc1ccccc1 + chlorine (ClCl) -> hydrogen chloride (Cl) + FC(Cl)[SiH2]CCc1ccccc1; broken H-C in FC[SiH2]CCc1ccccc1 398.4, Cl-Cl in chlorine (ClCl) 242.0; formed H-Cl in hydrogen chloride (Cl) 431.1, C-Cl in FC(Cl)[SiH2]CCc1ccccc1 340.3; ΔH 640.4 - 771.4 = -131.0 kJ/mol

F[SiH2]Cc1ccc(F)cc1 + methane (C) -> fluoromethane (CF) + Fc1ccc(C[SiH3])cc1; broken F-Si in F[SiH2]Cc1ccc(F)cc1 649.6, C-H in methane (C) 438.0; formed F-C in fluoromethane (CF) 461.5, Si-H in Fc1ccc(C[SiH3])cc1 385.8; ΔH 1087.6 - 847.3 = 240.3 kJ/mol

N#CC[SiH2]CF + hydrogen bromide (Br) -> FC[SiH2]Br + acetonitrile (CC#N); broken Si-C in N#CC[SiH2]CF 347.8, Br-H in hydrogen bromide (Br) 364.7; formed Si-Br in FC[SiH2]Br 398.8, C-H in acetonitrile (CC#N) 403.1; ΔH 712.5 - 801.9 = -89.4 kJ/mol